Reaction energies, computed (gas phase, 298.15 K, ±2 kJ/mol)

reaction: reaction enthalpy (kJ/mol)
NCC(N)CN + methane (C) = ethylamine (CCN) + NCCN: 26
NCC(O)CC=O = NCC=CC=O + water (O): 45
NCCCc1ccco1 + chlorine (ClCl) = NCCCc1cc(Cl)co1 + hydrogen chloride (Cl): -112
C#CC(C)CO + chlorine (ClCl) = C#CC(CO)CCl + hydrogen chloride (Cl): -114
C#CCC(C)CO + chlorine (ClCl) = C#CCC(CO)CCl + hydrogen chloride (Cl): -119
C#CCC(CO)CO = C#CCC(=C)CO + water (O): 39
C#CCC(O)CO = C#CC=CCO + water (O): 48
C#CCCC(CN)CO = C#CCCC(=C)CN + water (O): 37